Geometry and vibrations (computed, gas phase, Å, at the energy minimum):

C/N=C(\CS(C)(=O)=O)[S@](C)=O, C5H11NO3S2

22
C/N=C(\CS(C)(=O)=O)[S@](C)=O C5H11NO3S2
O -2.8049 -0.1996 0.9190
N 1.5422 -0.1061 1.4010
S -1.7132 0.1081 0.0425
H -0.7386 -1.6662 1.2226
H -0.0638 -0.5077 2.7722
C -0.4505 -1.1581 0.3065
H -1.3500 -0.1028 -2.2622
O -1.0702 1.3904 0.1251
H -2.9265 0.6605 -1.8371
O 0.8264 -0.8788 -2.2272
H 2.6160 1.5563 -0.3622
S 1.8269 -0.5140 -1.1838
H 1.5854 -0.4417 3.4434
H -0.5029 -1.8446 -0.5373
H 0.7796 1.0361 2.9328
H -2.7246 -1.1091 -1.6900
C -2.2282 -0.1449 -1.6222
H 2.5235 1.5061 -2.1512
C 2.0131 1.2712 -1.2208
C 0.9236 -0.5620 0.4029
H 1.0269 1.7270 -1.1767
C 0.9098 -0.0200 2.7029

Vibrational wavenumbers, cm⁻¹: 33, 59, 80, 88, 129, 182, 196, 218, 222, 240, 273, 312, 341, 356, 372, 392, 435, 471, 495, 576, 691, 718, 738, 760, 885, 960, 986, 987, 989, 1008, 1081, 1102, 1124, 1150, 1175, 1221, 1276, 1330, 1357, 1370, 1427, 1447, 1457, 1459, 1467, 1475, 1493, 1511, 1721, 3034, 3052, 3056, 3084, 3114, 3131, 3156, 3167, 3170, 3170, 3172
Zero-point energy: 443.4 kJ/mol
Entropy at 298.15 K (vibrations below 60 cm^-1 counted as 60): 479.9 J/(mol K)
Rotational constants (GHz): 1.143, 0.746, 0.557

C/N=C(/C[S@](C)=O)C(=O)OC, C6H11NO3S

22
C/N=C(/C[S@](C)=O)C(=O)OC C6H11NO3S
O -1.7749 1.0076 1.2891
C -0.0206 -0.2557 2.7931
C 0.8234 0.1156 -0.1164
N 1.7976 -0.6961 -0.0237
H 1.3127 -1.8173 -1.7862
C 1.8512 -1.8965 -0.8434
C 0.8151 1.3334 0.7551
O -0.9262 -1.1556 -1.1627
H 0.9980 -0.1687 3.1669
S -0.5066 1.2837 2.0091
H -0.7145 -0.4084 3.6154
H 1.4192 -2.7224 -0.2792
C -2.0413 0.9898 -2.2249
H 0.6047 2.2344 0.1814
H 1.7652 1.4240 1.2783
H 2.8970 -2.1249 -1.0303
O -0.7778 1.0580 -1.5484
H -2.8106 0.7119 -1.5095
H -2.0019 0.2604 -3.0289
H -0.1036 -1.0677 2.0740
C -0.3900 -0.0913 -0.9957
H -2.2159 1.9859 -2.6130

Vibrational wavenumbers, cm⁻¹: 10, 60, 73, 96, 110, 148, 175, 188, 215, 244, 259, 289, 325, 349, 363, 436, 502, 561, 601, 684, 712, 823, 832, 869, 953, 980, 1007, 1048, 1097, 1112, 1130, 1184, 1189, 1202, 1231, 1260, 1325, 1339, 1438, 1441, 1449, 1472, 1476, 1481, 1496, 1506, 1513, 1704, 1790, 3043, 3048, 3069, 3077, 3118, 3136, 3147, 3155, 3157, 3161, 3186
Zero-point energy: 454.8 kJ/mol
Entropy at 298.15 K (vibrations below 60 cm^-1 counted as 60): 477.7 J/(mol K)
Rotational constants (GHz): 1.135, 0.903, 0.613

C/N=C(\C[S@](C)=O)C(=O)OC, C6H11NO3S

22
C/N=C(\C[S@](C)=O)C(=O)OC C6H11NO3S
O 1.2133 1.8299 0.5217
H -0.2841 -0.0845 -3.2665
C 0.3041 0.9317 0.8740
H -1.8180 -0.2331 -2.4229
O 0.1297 0.5530 2.0109
H 2.6669 3.0611 1.1667
N -0.2457 0.8643 -1.4418
H 1.3514 2.8069 2.3497
H 0.7820 -3.3734 0.7358
C -1.5654 -0.5888 0.1037
H -1.7998 -0.5041 1.1632
H 0.2345 -2.0256 1.7827
C -0.5139 0.4124 -0.2857
H -1.3176 1.3318 -3.1324
O -0.7069 -2.4516 -1.6078
C 1.9944 2.3368 1.6103
H 1.1491 -1.6944 0.2733
H 2.5509 1.5315 2.0821
C 0.4267 -2.3465 0.7614
S -1.0974 -2.3287 -0.1840
H -2.4738 -0.4647 -0.4816
C -0.9805 0.4361 -2.6129

Vibrational wavenumbers, cm⁻¹: 34, 49, 88, 104, 140, 156, 165, 184, 221, 246, 257, 308, 334, 381, 397, 412, 477, 547, 659, 680, 702, 813, 841, 880, 954, 964, 1010, 1047, 1112, 1114, 1132, 1166, 1184, 1210, 1235, 1257, 1336, 1368, 1433, 1446, 1450, 1478, 1481, 1482, 1498, 1506, 1508, 1699, 1758, 3044, 3046, 3066, 3082, 3125, 3130, 3147, 3148, 3151, 3165, 3184
Zero-point energy: 455.8 kJ/mol
Entropy at 298.15 K (vibrations below 60 cm^-1 counted as 60): 473.0 J/(mol K)
Rotational constants (GHz): 1.481, 0.674, 0.529

C/N=C(\C[S@](C)=O)SC, C5H11NOS2

20
C/N=C(\C[S@](C)=O)SC C5H11NOS2
C 0.2742 1.3594 -0.2798
H -0.1478 -0.9024 -2.0032
H -1.0147 -0.1485 -3.3733
S 1.8989 -0.7688 0.1706
H 1.7075 -1.8207 2.3131
N -0.3716 -0.3244 1.4429
C -0.3191 0.0199 -2.5552
H -1.6227 1.4287 1.3892
C 1.7447 -2.1664 1.2847
H 0.6162 0.4292 -2.9327
S -1.0874 1.2394 -1.4881
H 0.0106 2.2217 0.3314
C -1.5794 0.4092 1.7766
H 2.6264 -2.7814 1.1219
H -2.4407 -0.1371 1.3943
H -1.6668 0.4417 2.8606
O -1.0745 2.5205 -2.2284
C 0.4251 0.1147 0.5569
H 1.1780 1.5939 -0.8421
H 0.8431 -2.7284 1.0606

Vibrational wavenumbers, cm⁻¹: 39, 70, 82, 110, 156, 158, 196, 217, 240, 252, 285, 338, 378, 403, 466, 532, 685, 716, 756, 788, 869, 953, 956, 982, 983, 1026, 1090, 1120, 1125, 1150, 1200, 1252, 1336, 1356, 1438, 1449, 1461, 1462, 1474, 1478, 1492, 1516, 1676, 3028, 3043, 3060, 3063, 3103, 3119, 3127, 3151, 3159, 3161, 3163
Zero-point energy: 418.0 kJ/mol
Entropy at 298.15 K (vibrations below 60 cm^-1 counted as 60): 453.6 J/(mol K)
Rotational constants (GHz): 1.854, 0.751, 0.606